Calculated geometry (gas phase, Å, at the energy minimum):

CS[C@@]12CCC[C@H]([Si](C)(C)C)[C@H]1CN[C@@H]1CCCC[C@H]12, C17H33NSSi

53
CS[C@@]12CCC[C@H]([Si](C)(C)C)[C@H]1CN[C@@H]1CCCC[C@H]12
C 1.57 -0.47 -0.38
H 0.45 1.30 -0.12
H -0.47 2.28 2.00
H 3.70 2.98 1.66
H 2.53 -0.03 -0.10
C -2.28 -0.81 -2.29
H -3.35 -2.24 -0.20
H -2.71 1.35 2.35
H -1.16 -2.36 -4.31
C 2.77 2.54 1.30
H 1.69 0.97 4.82
H -3.03 0.16 0.22
H -2.33 -1.88 -2.07
S -1.01 -2.05 0.46
C -2.32 -0.63 -3.81
H -0.94 0.82 -1.95
C -1.00 -0.24 -1.69
H 0.15 -1.99 -2.11
C -2.77 -2.37 0.71
H -1.98 1.54 0.01
C -1.92 0.70 1.99
C 0.18 -0.74 -3.86
H 2.01 3.33 1.32
C -2.05 0.55 0.48
H 2.91 2.24 0.27
H -1.12 -1.11 -5.54
H 3.04 2.05 4.54
H 1.58 -1.52 -0.05
H 2.23 -0.76 -2.29
H 3.26 -1.06 3.02
H 4.48 0.20 2.95
H 3.91 -0.55 1.46
Si 2.26 1.11 2.40
H -2.32 0.44 -4.04
H -3.16 -0.35 -1.84
C -0.56 1.26 2.38
H -2.05 -0.27 2.47
C 2.07 1.74 4.15
C 0.21 -0.91 -2.34
N 1.44 -0.32 -1.83
C -1.11 -1.28 -4.46
H 0.28 0.33 -4.08
C 0.59 0.40 1.82
C -0.94 -0.30 -0.14
H 0.51 -0.60 2.26
H 1.05 -1.24 -4.29
H -3.19 -1.77 1.51
H -0.49 1.32 3.47
H 1.40 2.60 4.21
C 3.60 -0.20 2.45
H -3.24 -1.04 -4.21
C 0.44 0.28 0.30
H -2.81 -3.42 1.01

Rotational constants (GHz): 0.484, 0.198, 0.167

O=S(=O)(CC1CC1)NCc1ccccc1, C11H15NO2S

30
O=S(=O)(CC1CC1)NCc1ccccc1
H -0.26 3.18 0.14
C -1.33 1.63 1.19
H -3.55 1.58 1.02
H -2.15 -0.28 1.98
O 2.38 2.41 0.25
C -0.33 -2.90 -0.95
C -0.19 2.11 0.35
H -1.45 -2.74 -2.78
C 2.27 -0.49 0.39
C 0.92 -0.54 -1.73
H -0.80 -3.83 -0.65
C 1.27 -1.14 -0.52
S 1.39 1.96 1.17
H 1.05 -0.05 2.08
H 2.85 -1.25 0.91
H -2.66 1.40 -0.57
C -0.69 -2.29 -2.15
C 0.65 -2.33 -0.15
H -0.33 -0.64 -3.47
C -1.79 0.20 1.09
C -2.63 1.31 0.51
H 2.97 0.13 -0.17
H -1.28 -0.44 0.39
O 1.23 2.54 2.46
H -0.12 1.57 -0.59
C -0.06 -1.11 -2.54
H 1.41 0.37 -2.04
H -1.40 2.09 2.17
N 1.69 0.37 1.42
H 0.93 -2.81 0.78

Rotational constants (GHz): 0.822, 0.433, 0.349

Cc1ccc([C@@H]2CC[C@@H]2C#N)cc1, C12H13N

26
Cc1ccc([C@@H]2CC[C@@H]2C#N)cc1
H 2.85 2.64 2.54
H 1.62 3.13 -0.36
C -2.12 -1.46 -0.95
C 1.12 2.26 0.04
H -1.90 -2.58 -2.82
C 1.12 2.05 1.42
H -3.06 -1.00 -1.24
H -0.67 -0.84 1.46
C 0.48 1.37 -0.82
H -0.94 -0.22 -2.25
H 0.49 1.56 -1.88
C 0.50 -2.69 -0.44
H -2.17 -1.71 0.11
C 1.83 2.98 2.35
H 0.50 -2.15 -2.45
C -0.82 -0.71 -1.29
N 1.00 -3.17 0.49
C -1.61 -2.66 -1.77
H 1.32 3.04 3.31
H 1.89 3.98 1.93
C -0.17 0.24 -0.33
H 0.43 0.73 2.97
C -0.18 0.03 1.05
C 0.45 0.92 1.91
H -1.80 -3.66 -1.40
C -0.17 -2.10 -1.59

Rotational constants (GHz): 1.752, 0.479, 0.431

Cc1ccc([C@@H]2CC[C@H]2C#N)cc1, C12H13N

26
Cc1ccc([C@@H]2CC[C@H]2C#N)cc1
C -0.50 -2.38 1.19
C -0.92 -0.92 0.93
C -0.45 1.18 -0.37
H 2.31 3.43 -2.29
C 1.41 -0.11 0.42
N -4.37 -0.22 0.16
C -2.08 -1.47 0.06
H 3.69 2.49 -1.70
H -0.13 -2.63 2.18
C 2.28 0.82 -0.15
H 0.02 2.95 -1.47
H -1.52 1.33 -0.46
H 0.22 -2.71 0.43
C -1.93 -2.81 0.82
C 0.03 0.06 0.32
H 2.97 3.73 -0.68
H -2.58 -2.83 1.69
C -3.36 -0.78 0.10
C 1.80 1.93 -0.83
C 0.42 2.10 -0.94
H -1.75 -1.57 -0.97
H -2.07 -3.72 0.24
H -1.35 -0.50 1.85
C 2.74 2.95 -1.41
H 1.81 -0.97 0.94
H 3.35 0.67 -0.06

Rotational constants (GHz): 1.703, 0.451, 0.367

C=CC/C=C/C(=C)C(C)(C)C, C11H18

29
C=CC/C=C/C(=C)C(C)(C)C
H -3.64 0.77 0.19
C 3.02 0.60 0.78
H -0.90 -0.72 -1.92
H 0.61 -0.37 1.53
H 2.29 -0.50 -1.67
C -0.83 0.80 0.34
C 3.82 -0.14 -0.26
C 3.33 -0.62 -1.41
C 0.53 0.43 0.80
C -1.78 -0.34 0.03
H -2.12 2.41 -0.15
H -1.15 -1.58 1.73
H 1.58 1.74 -0.44
H -0.18 -1.68 -0.63
C -2.06 -1.15 1.31
H 2.96 -0.02 1.68
H -2.74 -1.97 1.08
C 1.65 0.99 0.33
H -2.96 0.72 -1.45
C -3.11 0.15 -0.53
H 3.58 1.49 1.07
H -0.45 2.87 0.49
H 4.87 -0.28 -0.04
H -1.78 -2.09 -1.24
H -3.74 -0.71 -0.76
H 3.97 -1.14 -2.10
C -1.12 -1.26 -1.00
C -1.16 2.10 0.21
H -2.53 -0.52 2.06

Rotational constants (GHz): 1.928, 0.551, 0.506

CC(=O)NN(CCO)C(=O)O, C5H10N2O4

21
CC(=O)NN(CCO)C(=O)O
H 0.29 -3.06 1.86
O 2.42 0.46 0.70
C -0.32 -1.68 0.80
C 2.11 0.34 -0.67
H 1.58 1.23 -1.04
C -1.06 1.13 0.25
H -3.08 1.46 0.76
O -1.38 -1.60 1.39
H -1.74 -0.29 -1.03
H -2.73 1.80 -0.95
O 0.63 -2.58 1.10
H 3.05 0.27 -1.21
N -0.90 0.07 -0.62
H 1.61 0.78 1.12
C -2.35 1.88 0.07
C 1.30 -0.91 -0.97
H 1.84 -1.78 -0.63
N 0.01 -0.91 -0.28
H -2.19 2.93 0.33
O -0.22 1.44 1.07
H 1.12 -0.99 -2.04

Rotational constants (GHz): 1.338, 1.046, 0.745